Interaction energies of CC(=O)C1CC1 and c1cc[nH]c1, O···H (computed, gas phase, molecules kept rigid in the shapes that they have in contact, zero with the same shapes far apart, from a machine-learned potential, ±0.004 eV):

| distance (Å) | interaction energy (eV) |
| --- | --- |
| 1.57 | -0.126 |
| 1.77 | -0.284 |
| 1.97 | -0.318 |
| 2.17 | -0.299 |
| 2.37 | -0.262 |
| 2.67 | -0.203 |
| 2.97 | -0.153 |
| 3.47 | -0.096 |
| 3.97 | -0.063 |
| 4.97 | -0.030 |
| 5.97 | -0.017 |
| 7.97 | -0.007 |